## Calculated bond dissociation enthalpy by substituent (gas phase, 298.15 K, ±3 kJ/mol)

substituent,molecule,product,bond dissociation enthalpy (kJ/mol)
carboxy,O=C(O)CNS(=O)(=O)c1cccc(S)c1,O=C(O)CNS(=O)(=O)c1[c]ccc(S)c1 + [H],478.4
formyl,O=CCNS(=O)(=O)c1cccc(S)c1,O=CCNS(=O)(=O)c1[c]ccc(S)c1 + [H],480.5
cyclopropyl,O=S(=O)(NCC1CC1)c1cccc(S)c1,O=S(=O)(NCC1CC1)c1[c]ccc(S)c1 + [H],480.5
trifluoromethyl,O=S(=O)(NCC(F)(F)F)c1cccc(S)c1,O=S(=O)(NCC(F)(F)F)c1[c]ccc(S)c1 + [H],480.6
tert-butyl,CC(C)(C)CNS(=O)(=O)c1cccc(S)c1,CC(C)(C)CNS(=O)(=O)c1[c]ccc(S)c1 + [H],480.7
isopropyl,CC(C)CNS(=O)(=O)c1cccc(S)c1,CC(C)CNS(=O)(=O)c1[c]ccc(S)c1 + [H],480.7
ethyl,CCCNS(=O)(=O)c1cccc(S)c1,CCCNS(=O)(=O)c1[c]ccc(S)c1 + [H],480.8
methoxy,COCNS(=O)(=O)c1cccc(S)c1,COCNS(=O)(=O)c1[c]ccc(S)c1 + [H],480.8
amino,NCNS(=O)(=O)c1cccc(S)c1,NCNS(=O)(=O)c1[c]ccc(S)c1 + [H],480.9
H,CNS(=O)(=O)c1cccc(S)c1,CNS(=O)(=O)c1[c]ccc(S)c1 + [H],480.9
cyano,N#CCNS(=O)(=O)c1cccc(S)c1,N#CCNS(=O)(=O)c1[c]ccc(S)c1 + [H],480.9
methyl,CCNS(=O)(=O)c1cccc(S)c1,CCNS(=O)(=O)c1[c]ccc(S)c1 + [H],480.9
ethynyl,C#CCNS(=O)(=O)c1cccc(S)c1,C#CCNS(=O)(=O)c1[c]ccc(S)c1 + [H],481.0
mercapto,O=S(=O)(NCS)c1cccc(S)c1,O=S(=O)(NCS)c1[c]ccc(S)c1 + [H],481.0
chloro,O=S(=O)(NCCl)c1cccc(S)c1,O=S(=O)(NCCl)c1[c]ccc(S)c1 + [H],481.1
bromo,O=S(=O)(NCBr)c1cccc(S)c1,O=S(=O)(NCBr)c1[c]ccc(S)c1 + [H],481.1
vinyl,C=CCNS(=O)(=O)c1cccc(S)c1,C=CCNS(=O)(=O)c1[c]ccc(S)c1 + [H],481.2
methylthio,CSCNS(=O)(=O)c1cccc(S)c1,CSCNS(=O)(=O)c1[c]ccc(S)c1 + [H],481.2
dimethylamino,CN(C)CNS(=O)(=O)c1cccc(S)c1,CN(C)CNS(=O)(=O)c1[c]ccc(S)c1 + [H],481.2
hydroxymethyl,O=S(=O)(NCCO)c1cccc(S)c1,O=S(=O)(NCCO)c1[c]ccc(S)c1 + [H],481.3
phenyl,O=S(=O)(NCc1ccccc1)c1cccc(S)c1,O=S(=O)(NCc1ccccc1)c1[c]ccc(S)c1 + [H],481.4
acetamido,CC(=O)NCNS(=O)(=O)c1cccc(S)c1,CC(=O)NCNS(=O)(=O)c1[c]ccc(S)c1 + [H],481.5
aminomethyl,NCCNS(=O)(=O)c1cccc(S)c1,NCCNS(=O)(=O)c1[c]ccc(S)c1 + [H],481.6
fluoro,O=S(=O)(NCF)c1cccc(S)c1,O=S(=O)(NCF)c1[c]ccc(S)c1 + [H],481.6
methoxycarbonyl,COC(=O)CNS(=O)(=O)c1cccc(S)c1,COC(=O)CNS(=O)(=O)c1[c]ccc(S)c1 + [H],481.7
acetoxy,CC(=O)OCNS(=O)(=O)c1cccc(S)c1,CC(=O)OCNS(=O)(=O)c1[c]ccc(S)c1 + [H],481.9
methylsulfonyl,CS(=O)(=O)CNS(=O)(=O)c1cccc(S)c1,CS(=O)(=O)CNS(=O)(=O)c1[c]ccc(S)c1 + [H],482.0
hydroxy,O=S(=O)(NCO)c1cccc(S)c1,O=S(=O)(NCO)c1[c]ccc(S)c1 + [H],482.2
nitro,O=[N+]([O-])CNS(=O)(=O)c1cccc(S)c1,O=[N+]([O-])CNS(=O)(=O)c1[c]ccc(S)c1 + [H],482.2
carbamoyl,NC(=O)CNS(=O)(=O)c1cccc(S)c1,NC(=O)CNS(=O)(=O)c1[c]ccc(S)c1 + [H],482.8
acetyl,CC(=O)CNS(=O)(=O)c1cccc(S)c1,CC(=O)CNS(=O)(=O)c1[c]ccc(S)c1 + [H],483.0

substituent,molecule,product,bond dissociation enthalpy (kJ/mol)
chloro,NC(CCl)CC(=O)O,N[C](CCl)CC(=O)O + [H],373.8
trimethylsilyl,C[Si](C)(C)CC(N)CC(=O)O,C[Si](C)(C)C[C](N)CC(=O)O + [H],379.6
mercapto,NC(CS)CC(=O)O,N[C](CS)CC(=O)O + [H],379.6
difluoromethyl,NC(CC(=O)O)CC(F)F,N[C](CC(=O)O)CC(F)F + [H],382.4
H,CC(N)CC(=O)O,C[C](N)CC(=O)O + [H],382.7
isopropyl,CC(C)CC(N)CC(=O)O,CC(C)C[C](N)CC(=O)O + [H],383.1
carbamoyl,NC(=O)CC(N)CC(=O)O,N[C](CC(N)=O)CC(=O)O + [H],383.2
vinyl,C=CCC(N)CC(=O)O,C=CC[C](N)CC(=O)O + [H],385.5
formyl,NC(CC=O)CC(=O)O,N[C](CC=O)CC(=O)O + [H],386.2
acetyl,CC(=O)CC(N)CC(=O)O,CC(=O)C[C](N)CC(=O)O + [H],386.3
ethynyl,C#CCC(N)CC(=O)O,C#CC[C](N)CC(=O)O + [H],386.7
carboxy,NC(CC(=O)O)CC(=O)O,N[C](CC(=O)O)CC(=O)O + [H],388.1
acetamido,CC(=O)NCC(N)CC(=O)O,CC(=O)NC[C](N)CC(=O)O + [H],388.3
hydroxymethyl,NC(CCO)CC(=O)O,N[C](CCO)CC(=O)O + [H],390.5

substituent,molecule,product,bond dissociation enthalpy (kJ/mol)
dimethylamino,CN(C)c1cc2cccc(C(C)(C)C)c2[nH]1,CN(C)c1cc2c[c]cc(C(C)(C)C)c2[nH]1 + [H],471.4
acetamido,CC(=O)Nc1cc2cccc(C(C)(C)C)c2[nH]1,CC(=O)Nc1cc2c[c]cc(C(C)(C)C)c2[nH]1 + [H],471.4
amino,CC(C)(C)c1cccc2cc(N)[nH]c12,CC(C)(C)c1c[c]cc2cc(N)[nH]c12 + [H],471.4
methoxy,COc1cc2cccc(C(C)(C)C)c2[nH]1,COc1cc2c[c]cc(C(C)(C)C)c2[nH]1 + [H],471.5
aminomethyl,CC(C)(C)c1cccc2cc(CN)[nH]c12,CC(C)(C)c1c[c]cc2cc(CN)[nH]c12 + [H],471.5
hydroxy,CC(C)(C)c1cccc2cc(O)[nH]c12,CC(C)(C)c1c[c]cc2cc(O)[nH]c12 + [H],471.6
tert-butyl,CC(C)(C)c1cc2cccc(C(C)(C)C)c2[nH]1,CC(C)(C)c1cc2c[c]cc(C(C)(C)C)c2[nH]1 + [H],471.7
acetoxy,CC(=O)Oc1cc2cccc(C(C)(C)C)c2[nH]1,CC(=O)Oc1cc2c[c]cc(C(C)(C)C)c2[nH]1 + [H],471.7
isopropyl,CC(C)c1cc2cccc(C(C)(C)C)c2[nH]1,CC(C)c1cc2c[c]cc(C(C)(C)C)c2[nH]1 + [H],471.7
ethyl,CCc1cc2cccc(C(C)(C)C)c2[nH]1,CCc1cc2c[c]cc(C(C)(C)C)c2[nH]1 + [H],471.8
cyclopropyl,CC(C)(C)c1cccc2cc(C3CC3)[nH]c12,CC(C)(C)c1c[c]cc2cc(C3CC3)[nH]c12 + [H],471.9
methyl,Cc1cc2cccc(C(C)(C)C)c2[nH]1,Cc1cc2c[c]cc(C(C)(C)C)c2[nH]1 + [H],471.9
H,CC(C)(C)c1cccc2cc[nH]c12,CC(C)(C)c1c[c]cc2cc[nH]c12 + [H],472.0
hydroxymethyl,CC(C)(C)c1cccc2cc(CO)[nH]c12,CC(C)(C)c1c[c]cc2cc(CO)[nH]c12 + [H],472.0
fluoro,CC(C)(C)c1cccc2cc(F)[nH]c12,CC(C)(C)c1c[c]cc2cc(F)[nH]c12 + [H],472.1
methylthio,CSc1cc2cccc(C(C)(C)C)c2[nH]1,CSc1cc2c[c]cc(C(C)(C)C)c2[nH]1 + [H],472.2
vinyl,C=Cc1cc2cccc(C(C)(C)C)c2[nH]1,C=Cc1cc2c[c]cc(C(C)(C)C)c2[nH]1 + [H],472.3
bromo,CC(C)(C)c1cccc2cc(Br)[nH]c12,CC(C)(C)c1c[c]cc2cc(Br)[nH]c12 + [H],472.3
mercapto,CC(C)(C)c1cccc2cc(S)[nH]c12,CC(C)(C)c1c[c]cc2cc(S)[nH]c12 + [H],472.3
chloro,CC(C)(C)c1cccc2cc(Cl)[nH]c12,CC(C)(C)c1c[c]cc2cc(Cl)[nH]c12 + [H],472.4
ethynyl,C#Cc1cc2cccc(C(C)(C)C)c2[nH]1,C#Cc1cc2c[c]cc(C(C)(C)C)c2[nH]1 + [H],472.5
methoxycarbonyl,COC(=O)c1cc2cccc(C(C)(C)C)c2[nH]1,COC(=O)c1cc2c[c]cc(C(C)(C)C)c2[nH]1 + [H],472.5
acetyl,CC(=O)c1cc2cccc(C(C)(C)C)c2[nH]1,CC(=O)c1cc2c[c]cc(C(C)(C)C)c2[nH]1 + [H],472.6
carboxy,CC(C)(C)c1cccc2cc(C(=O)O)[nH]c12,CC(C)(C)c1c[c]cc2cc(C(=O)O)[nH]c12 + [H],472.6
formyl,CC(C)(C)c1cccc2cc(C=O)[nH]c12,CC(C)(C)c1c[c]cc2cc(C=O)[nH]c12 + [H],472.9
methylsulfonyl,CC(C)(C)c1cccc2cc(S(C)(=O)=O)[nH]c12,CC(C)(C)c1c[c]cc2cc(S(C)(=O)=O)[nH]c12 + [H],472.9
trifluoromethyl,CC(C)(C)c1cccc2cc(C(F)(F)F)[nH]c12,CC(C)(C)c1c[c]cc2cc(C(F)(F)F)[nH]c12 + [H],473.0
cyano,CC(C)(C)c1cccc2cc(C#N)[nH]c12,CC(C)(C)c1c[c]cc2cc(C#N)[nH]c12 + [H],473.3
nitro,CC(C)(C)c1cccc2cc([N+](=O)[O-])[nH]c12,CC(C)(C)c1c[c]cc2cc([N+](=O)[O-])[nH]c12 + [H],473.3